**Computed isomers (gas phase, 298.15 K, from a machine-learned potential, ±1.5 kJ/mol)**

**C15H17NO2**

| isomer | relative enthalpy (kJ/mol) |
| --- | --- |
| C=C[C@@H](OC/C=C/CCO)c1ccc(C#N)cc1 | 0 |
| C=C[C@@H](OC/C=C\CCO)c1ccc(C#N)cc1 | 7 |

**C6H8ClNOS**

| isomer | relative enthalpy (kJ/mol) |
| --- | --- |
| CSc1cocc1NCCl | 34 |
| N#CCCOC(=S)CCCl | 7 |
| CC(C)Oc1csnc1Cl | 0 |